# Conformers, calculated (isolated molecules, atoms numbered as in the SMILES, hydrogens last, ±0.4 kJ/mol)

## CP(C)[C@H]1[C@@H](C(N)=O)CCC[C@@H]1C(=O)Nc1ccncn1

| conformer | shape | relative energy (kJ/mol) |
| --- | --- | --- |
| 1 | C1-P2-C4-C5 147°; C4-C5-C6-N7 -136°; C5-C6-N7-H30 -3°; C11-C12-C13-O14 -48°; C12-C13-N15-C16 176°; P2 on C4 equatorial; C6 on C5 axial; C13 on C12 equatorial | 0.00 |
| 2 | C1-P2-C4-C5 152°; C4-C5-C6-N7 -133°; C5-C6-N7-H30 -1°; C11-C12-C13-O14 -55°; C12-C13-N15-C16 178°; P2 on C4 equatorial; C6 on C5 axial; C13 on C12 equatorial | 0.22 |
| 3 | C1-P2-C4-C5 81°; C4-C5-C6-N7 -74°; C5-C6-N7-H30 180°; C11-C12-C13-O14 -147°; C12-C13-N15-C16 178°; P2 on C4 axial; C6 on C5 equatorial; C13 on C12 axial | 3.91 |
| 4 | C1-P2-C4-C5 87°; C4-C5-C6-N7 118°; C5-C6-N7-H30 177°; C11-C12-C13-O14 -5°; C12-C13-N15-C16 -179°; P2 on C4 axial; C6 on C5 equatorial; C13 on C12 axial | 7.84 |
| 5 | C1-P2-C4-C5 71°; C4-C5-C6-N7 -33°; C5-C6-N7-H30 -171°; C11-C12-C13-O14 -87°; C12-C13-N15-C16 -175° | 13.41 |

## CP(C)[C@@H]1[C@H](C(=O)Nc2ccncn2)CCC[C@@H]1C(N)=O

| conformer | shape | relative energy (kJ/mol) |
| --- | --- | --- |
| 1 | C1-P2-C4-C5 -76°; C4-C5-C6-O7 -116°; C5-C6-N8-C9 -174°; C6-N8-C9-C10 -4°; C17-C18-C19-N20 3°; P2 on C4 axial; C6 on C5 equatorial; C19 on C18 equatorial | 0.00 |
| 2 | C1-P2-C4-C5 -97°; C4-C5-C6-O7 79°; C5-C6-N8-C9 173°; C6-N8-C9-C10 6°; C17-C18-C19-N20 14°; P2 on C4 axial; C6 on C5 equatorial; C19 on C18 equatorial | 1.95 |
| 3 | C1-P2-C4-C5 -166°; C4-C5-C6-O7 -117°; C5-C6-N8-C9 -172°; C6-N8-C9-C10 -12°; C17-C18-C19-N20 -168°; P2 on C4 equatorial; C6 on C5 axial; C19 on C18 axial | 5.97 |
| 4 | C1-P2-C4-C5 -158°; C4-C5-C6-O7 -123°; C5-C6-N8-C9 -174°; C6-N8-C9-C10 -1°; C17-C18-C19-N20 154°; P2 on C4 axial; C6 on C5 equatorial; C19 on C18 equatorial | 8.68 |

## CCc1ccc(C#N)cc1/N=C(/Cl)c1cnsn1

| conformer | shape | relative energy (kJ/mol) |
| --- | --- | --- |
| 1 | C1-C2-C3-C4 99°; C9-C10-N11-C12 -61°; N11-C12-C14-C15 -34° | 0.00 |
| 2 | C1-C2-C3-C4 102°; C9-C10-N11-C12 75°; N11-C12-C14-C15 -150° | 0.90 |
| 3 | C1-C2-C3-C4 -104°; C9-C10-N11-C12 -80°; N11-C12-C14-C15 150° | 0.95 |
| 4 | C1-C2-C3-C4 -100°; C9-C10-N11-C12 -65°; N11-C12-C14-C15 -36° | 1.92 |
| 5 | C1-C2-C3-C4 -8°; C9-C10-N11-C12 -98°; N11-C12-C14-C15 -171° | 4.41 |

## N#CC[C@H]1C(=O)NC(=O)[C@H]1CCl

| conformer | shape | relative energy (kJ/mol) |
| --- | --- | --- |
| 1 | C2-C3-C4-C5 175°; C8-C10-C11-Cl12 57° | 0.00 |
| 2 | C2-C3-C4-C5 -59°; C8-C10-C11-Cl12 -173° | 3.47 |
| 3 | C2-C3-C4-C5 76°; C8-C10-C11-Cl12 59° | 14.40 |
| 4 | C2-C3-C4-C5 67°; C8-C10-C11-Cl12 -173° | 16.73 |
| 5 | C2-C3-C4-C5 177°; C8-C10-C11-Cl12 -65° | 18.95 |

19
N#CC[C@H]1C(=O)NC(=O)[C@H]1CCl conformer 1, 0.00 kJ/mol
N 2.7773 -1.4138 -1.7775
C 1.7240 -1.5367 -1.3169
C 0.3938 -1.6176 -0.7160
C -0.3046 -0.2621 -0.7686
C -1.7334 -0.3389 -0.2511
O -2.5024 -1.2554 -0.3712
N -2.0065 0.8794 0.3441
C -0.8981 1.6878 0.5191
O -0.8957 2.7743 1.0331
C 0.3132 0.9239 -0.0099
C 1.2335 0.5927 1.1545
Cl 0.3962 -0.3564 2.4194
H 0.4881 -1.9720 0.3091
H -0.2071 -2.3449 -1.2597
H -0.4013 0.0255 -1.8187
H -2.9100 1.1088 0.7265
H 0.8744 1.5802 -0.6750
H 1.5652 1.5116 1.6273
H 2.0932 0.0136 0.8315

19
N#CC[C@H]1C(=O)NC(=O)[C@H]1CCl conformer 2, 3.47 kJ/mol
N 0.6299 -1.5534 2.3218
C 1.0962 -0.7947 1.5841
C 1.6210 0.1655 0.6120
C 0.7462 0.2492 -0.6484
C 0.6794 -1.1410 -1.2745
O 1.5978 -1.7615 -1.7423
N -0.6208 -1.5902 -1.1530
C -1.4907 -0.6787 -0.5797
O -2.6391 -0.8868 -0.2939
C -0.7276 0.6351 -0.4404
C -1.1226 1.3719 0.8208
Cl -0.3781 2.9959 0.8449
H 1.6955 1.1439 1.0841
H 2.6204 -0.1532 0.3189
H 1.2453 0.9216 -1.3423
H -0.8964 -2.5297 -1.3913
H -1.0463 1.2424 -1.2910
H -0.8112 0.8577 1.7247
H -2.1988 1.5058 0.8456

19
N#CC[C@H]1C(=O)NC(=O)[C@H]1CCl conformer 3, 14.40 kJ/mol
N 3.2972 2.0626 1.1138
C 2.3523 1.7235 0.5416
C 1.1952 1.2612 -0.2246
C 0.6941 -0.0949 0.2715
C -0.0799 -0.0026 1.5798
O 0.0975 0.7662 2.4840
N -1.0305 -1.0134 1.5489
C -1.2027 -1.5883 0.3073
O -2.0009 -2.4430 0.0260
C -0.2354 -0.8991 -0.6529
C -1.0402 -0.1142 -1.6758
Cl -2.0854 1.1146 -0.9072
H 1.5079 1.1823 -1.2661
H 0.4074 2.0099 -0.1676
H 1.5613 -0.7201 0.4965
H -1.6511 -1.1963 2.3214
H 0.3078 -1.6675 -1.2040
H -1.6970 -0.7897 -2.2150
H -0.3977 0.4088 -2.3777

19
N#CC[C@H]1C(=O)NC(=O)[C@H]1CCl conformer 4, 16.73 kJ/mol
N -0.4139 2.7805 -2.7540
C -0.4655 1.8203 -2.1137
C -0.5331 0.5775 -1.3462
C 0.5806 0.4741 -0.2915
C 0.3506 1.5387 0.7773
O 0.5158 2.7231 0.6802
N -0.1526 0.8896 1.8979
C -0.1549 -0.4871 1.8053
O -0.6093 -1.2497 2.6179
C 0.5535 -0.8431 0.5026
C -0.0702 -2.0652 -0.1328
Cl 0.8807 -2.5884 -1.5481
H -0.4413 -0.2495 -2.0494
H -1.5170 0.5119 -0.8776
H 1.5396 0.6490 -0.7723
H -0.4731 1.3850 2.7149
H 1.5776 -1.0975 0.7864
H -0.0822 -2.8848 0.5777
H -1.0853 -1.8844 -0.4745

## C[Si](C)(C)[C@H]1C=C1B(O)O

| conformer | shape | relative energy (kJ/mol) |
| --- | --- | --- |
| 1 | C1-Si2-C5-C6 92°; C6-C7-B8-O9 1°; C7-B8-O9-H22 -180°; C7-B8-O10-H23 1° | 0.00 |
| 2 | C1-Si2-C5-C6 90°; C6-C7-B8-O9 159°; C7-B8-O9-H22 -179°; C7-B8-O10-H23 -1° | 0.66 |
| 3 | C1-Si2-C5-C6 -28°; C6-C7-B8-O9 -14°; C7-B8-O9-H22 179°; C7-B8-O10-H23 -179° | 15.55 |

## c1ccc2cc(NCNc3nnn[nH]3)ccc2c1

| conformer | shape | relative energy (kJ/mol) |
| --- | --- | --- |
| 1 | C5-C6-N7-C8 -24°; C6-N7-C8-N9 -60°; N7-C8-N9-C10 -61°; C8-N9-C10-N11 -10° | 0.00 |
| 2 | C5-C6-N7-C8 130°; C6-N7-C8-N9 -52°; N7-C8-N9-C10 -58°; C8-N9-C10-N11 -13° | 2.75 |
| 3 | C5-C6-N7-C8 -15°; C6-N7-C8-N9 -179°; N7-C8-N9-C10 -74°; C8-N9-C10-N11 -148° | 8.63 |
| 4 | C5-C6-N7-C8 24°; C6-N7-C8-N9 -81°; N7-C8-N9-C10 -65°; C8-N9-C10-N11 -141° | 8.93 |